**Heats of reaction, computed (gas phase, 298.15 K, ±0.02 eV)**

reaction                                      type                                                   heat of reaction (eV)  Gibbs energy of reaction (eV)
C=CNC(C=C)CCO ⇌ C=CNC(C=C)CC=O + [H][H]       loss of hydrogen from the alcohol                      0.816                  0.417
C=CNC(C=C)CCO + C=CC=C ⇌ C=CNC(CCO)C1CC=CCC1  Diels-Alder reaction with 1,3-butadiene                -1.676                 -1.034
C=CNC(C=C)CCO + O ⇌ C=CC(CCO)NCCO             addition of water to the C=C bond                      -0.168                 0.276
C=CNC(C=C)CCO + C ⇌ C=CNC(C)C=C + CCO         exchange of groups with methane                        0.170                  0.048
N#CC(S)CC=O + CO ⇌ COC(O)CC(S)C#N             addition of methanol to the carbonyl group             -0.544                 -0.011
N#CC(S)CC=O + OO ⇌ N#CC(S)CC(=O)O + O         oxidation of the C(=O)-H group with hydrogen peroxide  -3.838                 -3.782
N#CC(S)CC=O + O ⇌ NC(=O)C(S)CC=O              addition of water to the C≡N bond                      -0.994                 -0.483
N#CC(S)CC=O + CN ⇌ CN=CCC(S)C#N + O           imine formation with methylamine                       -0.285                 -0.224